## Calculated heats of reaction (isolated molecules, 298.15 K, ±0.03 eV)

| reaction | type | reaction enthalpy (eV) | Gibbs energy of reaction (eV) |
| --- | --- | --- | --- |
| NC1CN(N)CC1Cl + hydrogen chloride (Cl) = NC1CCN(N)C1 + chlorine (ClCl) | reverse of the chlorination of a saturated carbon | 1.281 | 1.254 |
| NN1CCC(N)(Cl)C1 + hydrogen chloride (Cl) = NC1CCN(N)C1 + chlorine (ClCl) | reverse of the chlorination of a saturated carbon | 1.508 | 1.471 |
| COC(=O)CNN(C)C + water (O) = CN(C)NCC(=O)O + methanol (CO) | reverse of the esterification with methanol | 0.174 | 0.151 |
| CCNN(C)C + formic acid (O=CO) = CN(C)NCC(=O)O + methane (C) | reverse of the exchange of groups with methane | -0.401 | -0.288 |
| CC(Cl)C(N)(O)CC1CO1 + hydrogen chloride (Cl) = CCC(N)(O)CC1CO1 + chlorine (ClCl) | reverse of the chlorination of a saturated carbon | 1.351 | 1.321 |
| CCC(N)(O)CC(O)CO = CCC(N)(O)CC1CO1 + water (O) | reverse of the opening of the epoxide with water | 0.984 | 0.521 |